Conformers, calculated (isolated molecules, atoms numbered as in the SMILES, hydrogens last, ±0.4 kJ/mol):

C=CCC[C@@H](F)Br:

conformer  shape                                                   energy above the lowest (kJ/mol)
1          C1-C2-C3-C4 116°; C2-C3-C4-C5 -61°; C3-C4-C5-F6 175°    0.00
2          C1-C2-C3-C4 -118°; C2-C3-C4-C5 179°; C3-C4-C5-F6 62°    2.90
3          C1-C2-C3-C4 117°; C2-C3-C4-C5 -178°; C3-C4-C5-F6 173°   2.96
4          C1-C2-C3-C4 -119°; C2-C3-C4-C5 -176°; C3-C4-C5-F6 174°  3.16
5          C1-C2-C3-C4 -2°; C2-C3-C4-C5 -177°; C3-C4-C5-F6 173°    3.59

CC#C[C@@H](Br)CC(=O)O:

conformer  shape                                                   energy above the lowest (kJ/mol)
1          C3-C4-C6-C7 169°; C4-C6-C7-O8 -28°; C6-C7-O9-H16 177°   0.00
2          C3-C4-C6-C7 69°; C4-C6-C7-O8 25°; C6-C7-O9-H16 -177°    1.18
3          C3-C4-C6-C7 178°; C4-C6-C7-O8 137°; C6-C7-O9-H16 -180°  2.64
4          C3-C4-C6-C7 -60°; C4-C6-C7-O8 8°; C6-C7-O9-H16 -179°    10.23
5          C3-C4-C6-C7 -45°; C4-C6-C7-O8 126°; C6-C7-O9-H16 5°     18.32

CC#C[C@@H](Br)CC(=O)OC:

conformer  shape                                                  energy above the lowest (kJ/mol)
1          C3-C4-C6-C7 170°; C4-C6-C7-O8 -34°; C6-C7-O9-C10 178°  0.00
2          C3-C4-C6-C7 68°; C4-C6-C7-O8 31°; C6-C7-O9-C10 -178°   1.66
3          C3-C4-C6-C7 68°; C4-C6-C7-O8 33°; C6-C7-O9-C10 -177°   1.69
4          C3-C4-C6-C7 179°; C4-C6-C7-O8 135°; C6-C7-O9-C10 179°  2.41
5          C3-C4-C6-C7 -61°; C4-C6-C7-O8 70°; C6-C7-O9-C10 178°   11.52

CC#C[C@@H](Br)CC(C)C:

conformer  shape                                energy above the lowest (kJ/mol)
1          C3-C4-C6-C7 60°; C4-C6-C7-C8 60°     0.00
2          C3-C4-C6-C7 179°; C4-C6-C7-C8 -56°   0.34
3          C3-C4-C6-C7 -72°; C4-C6-C7-C8 59°    7.21
4          C3-C4-C6-C7 -40°; C4-C6-C7-C8 175°   8.84
5          C3-C4-C6-C7 149°; C4-C6-C7-C8 -175°  11.82

CC#C[C@@H](Br)CC1CCC1:

conformer  shape                                energy above the lowest (kJ/mol)
1          C3-C4-C6-C7 64°; C4-C6-C7-C8 171°    0.00
2          C3-C4-C6-C7 64°; C4-C6-C7-C8 67°     0.00
3          C3-C4-C6-C7 174°; C4-C6-C7-C8 -167°  0.39
4          C3-C4-C6-C7 65°; C4-C6-C7-C8 -76°    2.20
5          C3-C4-C6-C7 -57°; C4-C6-C7-C8 -179°  2.29

CC#C[C@@H](Br)CCOC:

conformer  shape                                                  energy above the lowest (kJ/mol)
1          C3-C4-C6-C7 175°; C4-C6-C7-O8 -58°; C6-C7-O8-C9 177°   0.00
2          C3-C4-C6-C7 63°; C4-C6-C7-O8 61°; C6-C7-O8-C9 -178°    0.90
3          C3-C4-C6-C7 -56°; C4-C6-C7-O8 179°; C6-C7-O8-C9 -180°  6.45
4          C3-C4-C6-C7 65°; C4-C6-C7-O8 59°; C6-C7-O8-C9 76°      6.84
5          C3-C4-C6-C7 63°; C4-C6-C7-O8 177°; C6-C7-O8-C9 180°    7.43